Calculated positions (Å), relaxed molecules. Atoms in no particular order

atom x y z
H1 1.244 -3.231 3.128
H2 -3.353 0.757 0.570
C3 2.047 -1.014 0.702
C4 -0.315 -0.840 1.244
C5 -0.125 -1.861 2.194
H6 -2.020 3.202 -4.270
C7 -1.672 -0.314 1.135
C8 -1.783 1.503 -0.669
H9 -1.494 3.639 -1.961
C10 2.206 -2.023 1.648
C11 1.107 -2.447 2.398
H12 0.690 0.349 -0.229
C13 -2.453 3.172 -2.181
C14 -2.382 2.496 -3.523
F15 -3.645 2.076 -3.907
O16 3.378 -2.649 1.915
H17 2.881 -0.669 0.111
H18 -1.730 1.626 -3.491
C19 0.799 -0.431 0.505
H20 -0.970 -2.198 2.780
C21 -2.296 0.620 0.386
H22 5.332 -2.862 1.516
H23 4.354 -2.428 0.096
H24 4.740 -1.198 1.326
H25 -3.243 3.918 -2.181
H26 -2.344 -0.802 1.835
O27 -0.656 1.600 -1.099
C28 4.509 -2.251 1.162
O29 -2.802 2.259 -1.140

Bonds of each atom but hydrogen, with their lengths:
C3: C10 1.392, H17 1.079, C19 1.391
C4: C5 1.407, C7 1.459, C19 1.398
C5: C4 1.407, C11 1.379, H20 1.082
C7: C4 1.459, C21 1.350, H26 1.086
C8: C21 1.468, O27 1.210, O29 1.353
C10: C3 1.392, C11 1.396, O16 1.355
C11: H1 1.080, C5 1.379, C10 1.396
C13: H9 1.089, C14 1.504, H25 1.087, O29 1.428
C14: H6 1.090, C13 1.504, F15 1.385, H18 1.088
F15: C14 1.385
O16: C10 1.355, C28 1.416
C19: C3 1.391, C4 1.398, H12 1.077
C21: H2 1.082, C7 1.350, C8 1.468
O27: C8 1.210
C28: O16 1.416, H22 1.084, H23 1.092, H24 1.090
O29: C8 1.353, C13 1.428

Double bonds: C7=C21, C8=O27
Aromatic bonds: C3:C10, C3:C19, C4:C5, C4:C19, C5:C11, C10:C11

C7=C21 Z: C4 and C8 on the same side

SMILES: COc1ccc(/C=C\C(=O)OCCF)cc1

Atoms in the order of the SMILES: C28, O16, C10, C11, C5, C4, C7, C21, C8, O27, O29, C13, C14, F15, C19, C3


atom x y z
H1 0.977 0.923 0.976
C2 -2.205 -0.318 1.085
H3 0.275 1.470 -1.283
H4 2.177 0.251 -3.056
O5 -1.482 0.092 2.261
H6 -0.475 -0.106 -1.495
H7 1.993 -1.728 -1.723
H8 3.092 0.225 -0.837
C9 0.357 0.414 -1.015
H10 -3.232 0.020 1.051
C11 0.242 0.266 0.492
O12 0.526 -1.082 0.819
C13 -1.125 0.656 0.996
H14 -2.015 -1.337 0.775
H15 -1.379 1.706 0.888
Si16 1.980 -0.257 -1.681
H17 0.294 -1.196 1.747

Bonds of each atom but hydrogen, with their lengths:
C2: O5 1.440, H10 1.082, C13 1.457, H14 1.082
O5: C2 1.440, C13 1.430
C9: H3 1.093, H6 1.092, C11 1.519, Si16 1.878
C11: H1 1.098, C9 1.519, O12 1.416, C13 1.508
O12: C11 1.416, H17 0.963
C13: C2 1.457, O5 1.430, C11 1.508, H15 1.086
Si16: H4 1.479, H7 1.472, H8 1.477, C9 1.878

C11 [C@@H]: H1, C9, C13 clockwise seen from O12

SMILES: O[C@@H](C[SiH3])[C@H]1CO1

Atoms in the order of the SMILES: O12, C11, C9, Si16, C13, C2, O5


atom x y z
H1 -3.877 0.070 -0.525
C2 -2.894 -0.232 -0.879
H3 -1.206 1.666 1.298
C4 -0.641 -0.425 -0.157
H5 -2.905 -1.299 -1.086
H6 4.623 0.382 1.633
H7 -0.619 -1.044 -2.259
S8 2.916 -1.211 1.250
C9 1.488 -1.008 0.282
N10 -1.919 0.053 0.157
C11 -0.108 -0.945 -1.318
H12 -1.715 2.111 -0.340
H13 0.183 -0.277 1.779
H14 -2.924 1.720 0.905
H15 -2.682 0.307 -1.813
C16 1.236 -1.316 -1.032
H17 3.936 0.587 0.007
C18 -1.939 1.466 0.520
H19 3.061 1.198 1.433
H20 1.949 -1.753 -1.710
N21 0.330 -0.459 0.803
C22 3.703 0.408 1.053

Bonds of each atom but hydrogen, with their lengths:
C2: H1 1.088, H5 1.087, N10 1.451, H15 1.099
C4: N10 1.400, C11 1.379, N21 1.366
S8: C9 1.737, C22 1.811
C9: S8 1.737, C16 1.373, N21 1.383
N10: C2 1.451, C4 1.400, C18 1.459
C11: C4 1.379, H7 1.075, C16 1.423
C16: C9 1.373, C11 1.423, H20 1.077
C18: H3 1.087, N10 1.459, H12 1.098, H14 1.088
N21: C4 1.366, C9 1.383, H13 1.004
C22: H6 1.088, S8 1.811, H17 1.086, H19 1.087

Aromatic bonds: C4:C11, C4:N21, C9:C16, C9:N21, C11:C16

SMILES: CSc1ccc(N(C)C)[nH]1

Atoms in the order of the SMILES: C22, S8, C9, C16, C11, C4, N10, C18, C2, N21


atom x y z
C1 -0.556 0.933 -0.769
C2 1.914 -0.287 1.606
H3 1.338 -2.359 1.156
O4 -3.009 -0.863 0.990
O5 -1.044 0.139 -1.826
O6 1.725 0.912 1.474
H7 -2.958 1.054 0.386
H8 -1.021 1.928 -0.798
H9 0.527 1.062 -0.834
C10 -0.736 0.701 -3.081
H11 -0.849 -1.948 0.355
C12 -0.910 0.237 0.537
H13 -1.143 0.041 -3.841
H14 0.346 0.787 -3.217
H15 3.124 -1.741 2.442
H16 3.655 -0.110 2.639
C17 -0.251 -1.102 0.664
C18 0.985 -1.336 1.119
H19 -0.575 0.902 1.336
H20 -1.183 1.693 -3.188
C21 -2.413 0.126 0.642
N22 3.035 -0.771 2.209

Bonds of each atom but hydrogen, with their lengths:
C1: O5 1.409, H8 1.099, H9 1.093, C12 1.522
C2: O6 1.221, C18 1.483, N22 1.362
O4: C21 1.206
O5: C1 1.409, C10 1.409
O6: C2 1.221
C10: O5 1.409, H13 1.086, H14 1.094, H20 1.093
C12: C1 1.522, C17 1.498, H19 1.092, C21 1.511
C17: H11 1.081, C12 1.498, C18 1.338
C18: C2 1.483, H3 1.083, C17 1.338
C21: O4 1.206, H7 1.106, C12 1.511
N22: C2 1.362, H15 1.002, H16 1.003

Double bonds: C2=O6, O4=C21, C17=C18

C12 [C@@H]: H19, C21, C17 clockwise seen from C1
C17=C18 Z: C12 and C2 on the same side

SMILES: COC[C@@H](C=O)/C=C\C(N)=O

Atoms in the order of the SMILES: C10, O5, C1, C12, C21, O4, C17, C18, C2, N22, O6


atom x y z
H1 -1.906 3.331 1.132
H2 -0.568 1.302 0.235
C3 -2.485 1.283 1.133
H4 1.711 0.906 1.463
H5 0.914 1.609 -1.443
H6 0.897 0.341 -2.669
H7 -2.922 2.880 -0.226
H8 0.218 -2.399 0.327
C9 2.771 -1.930 -1.187
C10 -2.769 2.732 0.842
H11 -1.473 -2.145 -1.213
C12 -0.018 -1.439 -0.155
O13 -0.648 -1.692 -1.416
H14 3.333 0.500 0.913
H15 2.933 -2.717 -0.451
H16 -2.746 -1.181 1.453
H17 2.426 1.068 -2.163
H18 2.402 -0.671 1.841
C19 2.331 0.098 1.070
Si20 1.644 -0.601 -0.523
C21 1.448 0.734 -1.814
O22 -3.083 0.686 2.008
C23 -1.423 0.624 0.286
H24 -3.642 3.059 1.399
C25 -0.992 -0.748 0.784
H26 -1.805 0.538 -0.735
H27 2.331 -2.386 -2.075
O28 -2.109 -1.623 0.879
H29 -0.517 -0.642 1.767
H30 3.744 -1.522 -1.463

Bonds of each atom but hydrogen, with their lengths:
C3: C10 1.505, O22 1.216, C23 1.510
C9: H15 1.090, Si20 1.865, H27 1.091, H30 1.091
C10: H1 1.090, C3 1.505, H7 1.089, H24 1.086
C12: H8 1.100, O13 1.432, Si20 1.897, C25 1.519
O13: H11 0.963, C12 1.432
C19: H4 1.092, H14 1.091, H18 1.091, Si20 1.870
Si20: C9 1.865, C12 1.897, C19 1.870, C21 1.867
C21: H5 1.090, H6 1.090, H17 1.091, Si20 1.867
O22: C3 1.216
C23: H2 1.092, C3 1.510, C25 1.522, H26 1.094
C25: C12 1.519, C23 1.522, O28 1.422, H29 1.097
O28: H16 0.965, C25 1.422

Double bond: C3=O22

C25 [C@@H]: H29, O28, C12 clockwise seen from C23
C12 [C@@H]: H8, O13, Si20 clockwise seen from C25

SMILES: CC(=O)C[C@@H](O)[C@@H](O)[Si](C)(C)C

Atoms in the order of the SMILES: C10, C3, O22, C23, C25, O28, C12, O13, Si20, C19, C21, C9


atom x y z
C1 1.577 -0.281 0.024
H2 -0.821 -3.091 -1.519
C3 0.209 3.538 -1.367
S4 -0.874 -1.748 1.810
H5 -2.001 -3.761 2.605
H6 0.267 1.593 1.412
C7 -0.606 0.779 -0.379
C8 0.160 -0.568 -0.526
C9 -0.515 -1.735 0.120
C10 -1.562 -3.793 0.449
C11 0.095 3.215 0.056
N12 0.306 3.764 -2.497
C13 -1.596 -3.300 1.720
H14 -0.846 1.171 -1.369
H15 0.238 -0.810 -1.586
H16 1.624 -0.568 1.077
H17 -0.907 3.492 0.387
H18 -1.543 0.657 0.162
H19 -1.961 -4.758 0.176
H20 2.341 -0.848 -0.504
C21 0.359 1.733 0.332
C22 1.734 1.230 -0.098
H23 0.802 3.837 0.603
C24 -0.944 -2.894 -0.464
H25 1.919 1.512 -1.138
H26 2.546 1.630 0.511

Bonds of each atom but hydrogen, with their lengths:
C1: C8 1.547, H16 1.092, H20 1.088, C22 1.524
C3: C11 1.464, N12 1.156
S4: C9 1.728, C13 1.714
C7: C8 1.557, H14 1.091, H18 1.089, C21 1.532
C8: C1 1.547, C7 1.557, C9 1.495, H15 1.090
C9: S4 1.728, C8 1.495, C24 1.367
C10: C13 1.364, H19 1.079, C24 1.423
C11: C3 1.464, H17 1.091, C21 1.530, H23 1.089
N12: C3 1.156
C13: S4 1.714, H5 1.077, C10 1.364
C21: H6 1.093, C7 1.532, C11 1.530, C22 1.526
C22: C1 1.524, C21 1.526, H25 1.093, H26 1.091
C24: H2 1.080, C9 1.367, C10 1.423

Triple bond: C3#N12
Aromatic bonds: S4:C9, S4:C13, C9:C24, C10:C13, C10:C24

C8 [C@@H]: H15, C9, C7 clockwise seen from C1

SMILES: N#CC[C@@H]1CC[C@@H](c2cccs2)C1

Atoms in the order of the SMILES: N12, C3, C11, C21, C22, C1, C8, C9, C24, C10, C13, S4, C7


atom x y z
C1 0.797 -0.300 0.568
H2 -0.873 2.044 0.631
C3 -1.424 1.669 -0.215
C4 1.806 -1.411 0.713
H5 -1.957 -0.115 -1.344
N6 -0.143 -0.520 -0.413
H7 2.122 -1.803 -0.251
H8 2.663 -1.028 1.255
O9 0.790 0.682 1.280
Br10 -3.225 2.339 -0.251
H11 1.361 -2.223 1.288
H12 -0.019 -1.331 -0.991
O13 -0.751 1.621 -1.442
C14 -1.147 0.378 -0.825

Bonds of each atom but hydrogen, with their lengths:
C1: C4 1.508, N6 1.376, O9 1.213
C3: H2 1.077, Br10 1.922, O13 1.400, C14 1.454
C4: C1 1.508, H7 1.088, H8 1.084, H11 1.090
N6: C1 1.376, H12 1.004, C14 1.409
O9: C1 1.213
Br10: C3 1.922
O13: C3 1.400, C14 1.443
C14: C3 1.454, H5 1.081, N6 1.409, O13 1.443

Double bond: C1=O9

SMILES: CC(=O)N[C@@H]1O[C@H]1Br

Atoms in the order of the SMILES: C4, C1, O9, N6, C14, O13, C3, Br10


atom x y z
H1 -3.688 -0.206 -0.156
S2 3.882 1.008 0.842
C3 0.383 0.189 -2.224
C4 -1.789 -0.035 -1.133
N5 1.643 0.239 -2.394
C6 -0.677 -0.514 1.350
H7 4.430 -0.147 0.443
H8 -2.794 -1.699 2.833
C9 0.152 -0.320 0.257
O10 3.133 -1.043 -1.233
H11 -0.236 -0.702 2.320
H12 -3.996 -0.592 2.169
C13 -2.944 -0.700 2.424
H14 1.220 -0.374 0.409
C15 -2.613 -0.238 -0.034
H16 3.691 1.851 -1.421
C17 -2.069 -0.479 1.224
C18 2.604 0.029 -1.414
H19 -2.226 0.157 -2.105
H20 -0.221 0.381 -3.109
C21 3.045 1.313 -0.727
H22 2.176 1.938 -0.531
H23 -2.707 0.014 3.212
C24 -0.399 -0.070 -1.006

Bonds of each atom but hydrogen, with their lengths:
S2: H7 1.339, C21 1.804
C3: N5 1.272, H20 1.089, C24 1.470
C4: C15 1.389, H19 1.083, C24 1.396
N5: C3 1.272, C18 1.389
C6: C9 1.385, H11 1.082, C17 1.398
C9: C6 1.385, H14 1.080, C24 1.400
O10: C18 1.209
C13: H8 1.090, H12 1.088, C17 1.501, H23 1.089
C15: H1 1.082, C4 1.389, C17 1.392
C17: C6 1.398, C13 1.501, C15 1.392
C18: N5 1.389, O10 1.209, C21 1.522
C21: S2 1.804, H16 1.090, C18 1.522, H22 1.088
C24: C3 1.470, C4 1.396, C9 1.400

Double bonds: C3=N5, O10=C18
Aromatic bonds: C4:C15, C4:C24, C6:C9, C6:C17, C9:C24, C15:C17

C3=N5 Z: C24 and C18 on the same side

SMILES: Cc1ccc(/C=N\C(=O)CS)cc1

Atoms in the order of the SMILES: C13, C17, C15, C4, C24, C3, N5, C18, O10, C21, S2, C9, C6